Reaction enthalpies from bond strengths, computed (isolated molecules, 298.15 K, bond dissociation enthalpies in kJ/mol, ±3 kJ/mol)

CC(C)(C)C=CC1CC1c1cccs1 + water (O) -> OC1CC1c1cccs1 + C=CC(C)(C)C; broken C-C in CC(C)(C)C=CC1CC1c1cccs1 464, O-H in water (O) 496; formed C-O in OC1CC1c1cccs1 430, C-H in C=CC(C)(C)C 463; ΔH 960 - 893 = 67 kJ/mol